**Conformers of O=C(O[C@@H]1CC[C@@H]2C[C@H](NO)N[C@@H]21)c1[nH]cc2ncccc12, computed (gas phase, atoms numbered as in the SMILES, hydrogens last, ±0.1 kcal/mol)**

conformer: shape | energy above the lowest (kcal/mol)
1: O1-C2-O3-C4 11°; C2-O3-C4-C5 -87°; C8-C9-N10-O11 175°; C9-N10-O11-H33 88°; O1-C2-C14-N15 -171° | 0.00
2: O1-C2-O3-C4 1°; C2-O3-C4-C5 -172°; C8-C9-N10-O11 -177°; C9-N10-O11-H33 -126°; O1-C2-C14-N15 3° | 1.75
3: O1-C2-O3-C4 18°; C2-O3-C4-C5 -166°; C8-C9-N10-O11 58°; C9-N10-O11-H33 128°; O1-C2-C14-N15 -2° | 2.29
4: O1-C2-O3-C4 2°; C2-O3-C4-C5 -177°; C8-C9-N10-O11 -177°; C9-N10-O11-H33 -126°; O1-C2-C14-N15 -178° | 2.46
5: O1-C2-O3-C4 0°; C2-O3-C4-C5 178°; C8-C9-N10-O11 57°; C9-N10-O11-H33 127°; O1-C2-C14-N15 1° | 3.06